Relaxed molecules, calculated positions (pm). Atoms in the order of the SMILES, hydrogens last

CC/C=C/OCCOC

Double bond: C3=C4

Angles: C1–C2–C3 113°, C2–C3–C4 122°, C3–C4–O5 128°, C4–O5–C6 116°, O5–C6–C7 107°, C6–C7–O8 107°, C7–O8–C9 111°

{"atoms": ["C", "C", "C", "C", "O", "C", "C", "O", "C", "H", "H", "H", "H", "H", "H", "H", "H", "H", "H", "H", "H", "H", "H"],
 "positions": [[47.3, -275.5, 301.1], [40.1, -296.9, 150.2], [28.3, -168.1, 74.5], [-78.2, -140.8, -1.2], [-102.7, -28.6, -73.6], [-3.7, 72.2, -67.2], [-51.8, 185.5, -154.4], [45.9, 286.5, -150.0], [8.4, 397.8, -227.8], [58.5, -370.1, 353.8], [132.3, -212.4, 327.2], [-42.9, -226.3, 337.4], [-45.0, -360.8, 126.0], [129.5, -350.6, 117.6], [108.8, -96.7, 85.0], [-159.6, -211.2, -12.1], [92.1, 34.3, -103.8], [9.5, 106.3, 35.8], [-66.5, 149.8, -257.0], [-148.1, 222.8, -117.5], [-85.3, 441.2, -191.5], [87.6, 471.5, -219.6], [-4.3, 369.9, -332.8]]}

O=C(O)[C@@H]1C(=O)NC(=O)[C@H]1Oc1ccccc1

Double bonds: O1=C2, C5=O6, C8=O9
Aromatic bonds: C12:C13, C12:C17, C13:C14, C14:C15, C15:C16, C16:C17

Angles: O1–C2–O3 122°, O1–C2–C4 123°, O3–C2–C4 115°, C2–C4–C5 110°, C2–C4–C10 116°, C5–C4–C10 105°, C4–C5–O6 126°, C4–C5–N7 108°, O6–C5–N7 126°, C5–N7–C8 114°, N7–C8–O9 125°, N7–C8–C10 107°, O9–C8–C10 128°, C4–C10–C8 104°, C4–C10–O11 113°, C8–C10–O11 104°, C10–O11–C12 118°, O11–C12–C13 124°, O11–C12–C17 115°, C13–C12–C17 121°, C12–C13–C14 119°, C13–C14–C15 121°, C14–C15–C16 119°, C15–C16–C17 120°, C12–C17–C16 120°

{"atoms": ["O", "C", "O", "C", "C", "O", "N", "C", "O", "C", "O", "C", "C", "C", "C", "C", "C", "H", "H", "H", "H", "H", "H", "H", "H", "H"],
 "positions": [[75.6, 271.3, 34.8], [-4.1, 250.7, -52.2], [-19.9, 333.4, -155.4], [-92.3, 125.7, -55.9], [-235.4, 162.8, -91.1], [-270.2, 224.6, -189.2], [-316.6, 118.8, 9.7], [-249.7, 54.9, 114.0], [-301.2, 13.5, 213.7], [-101.7, 47.0, 75.1], [-77.4, -90.6, 58.4], [52.8, -131.3, 41.0], [162.9, -47.2, 50.3], [290.4, -101.1, 31.6], [307.6, -235.8, 4.1], [195.8, -318.6, -5.1], [68.6, -266.9, 12.9], [-99.0, 308.1, -206.2], [-53.5, 61.8, -135.7], [-416.0, 135.3, 10.8], [-40.1, 90.9, 153.6], [152.5, 58.2, 71.6], [376.1, -35.7, 39.1], [406.6, -276.3, -10.2], [207.8, -423.8, -26.6], [-19.3, -329.5, 6.5]]}